Conformers, computed (isolated molecules, atoms numbered as in the SMILES, hydrogens last, ±0.004 eV)

CP(C)CC#CC(F)F:

{"conformer": "1", "shape": "C1-P2-C4-C5 -51°", "energy_above_the_lowest_ev": 0.000}
{"conformer": "2", "shape": "C1-P2-C4-C5 -70°", "energy_above_the_lowest_ev": 0.055}

CC(=O)CCCCN:

{"conformer": "1", "shape": "C1-C2-C4-C5 -162°; C2-C4-C5-C6 81°; C4-C5-C6-C7 -60°; C5-C6-C7-N8 77°; C6-C7-N8-H20 72°", "energy_above_the_lowest_ev": 0.000}
{"conformer": "2", "shape": "C1-C2-C4-C5 -164°; C2-C4-C5-C6 60°; C4-C5-C6-C7 51°; C5-C6-C7-N8 -79°; C6-C7-N8-H20 -177°", "energy_above_the_lowest_ev": 0.010}
{"conformer": "3", "shape": "C1-C2-C4-C5 -169°; C2-C4-C5-C6 71°; C4-C5-C6-C7 -179°; C5-C6-C7-N8 179°; C6-C7-N8-H20 -59°", "energy_above_the_lowest_ev": 0.025}
{"conformer": "4", "shape": "C1-C2-C4-C5 -169°; C2-C4-C5-C6 70°; C4-C5-C6-C7 177°; C5-C6-C7-N8 -66°; C6-C7-N8-H20 173°", "energy_above_the_lowest_ev": 0.026}
{"conformer": "5", "shape": "C1-C2-C4-C5 167°; C2-C4-C5-C6 -72°; C4-C5-C6-C7 177°; C5-C6-C7-N8 -66°; C6-C7-N8-H20 62°", "energy_above_the_lowest_ev": 0.028}

CC(C)(C)[C@](N)(C#N)CCCO:

{"conformer": "1", "shape": "C1-C2-C5-N6 176°; C2-C5-N6-H22 -65°; C2-C5-C9-C10 179°; C5-C9-C10-C11 -170°; C9-C10-C11-O12 -176°", "energy_above_the_lowest_ev": 0.000}
{"conformer": "2", "shape": "C1-C2-C5-N6 171°; C2-C5-N6-H22 -67°; C2-C5-C9-C10 164°; C5-C9-C10-C11 86°; C9-C10-C11-O12 -77°; hydrogen bond N6-H···O12 1.94 Å", "energy_above_the_lowest_ev": 0.002}
{"conformer": "3", "shape": "C1-C2-C5-N6 -61°; C2-C5-N6-H22 65°; C2-C5-C9-C10 174°; C5-C9-C10-C11 179°; C9-C10-C11-O12 -62°", "energy_above_the_lowest_ev": 0.038}
{"conformer": "4", "shape": "C1-C2-C5-N6 -63°; C2-C5-N6-H22 -56°; C2-C5-C9-C10 174°; C5-C9-C10-C11 -175°; C9-C10-C11-O12 61°", "energy_above_the_lowest_ev": 0.041}
{"conformer": "5", "shape": "C1-C2-C5-N6 73°; C2-C5-N6-H22 -53°; C2-C5-C9-C10 -61°; C5-C9-C10-C11 -70°; C9-C10-C11-O12 78°; hydrogen bond O12-H···N6 1.92 Å", "energy_above_the_lowest_ev": 0.044}

CN(C)c1c([N+](=O)[O-])ccc2c(N)ccnc12:

{"conformer": "1", "shape": "C1-N2-C4-C5 -110°; C4-C5-N6-O7 -97°; C11-C12-N13-H26 -30°", "energy_above_the_lowest_ev": 0.000}
{"conformer": "2", "shape": "C1-N2-C4-C5 106°; C4-C5-N6-O7 -70°; C11-C12-N13-H26 -165°", "energy_above_the_lowest_ev": 0.000}

CP(C)n1ccc([C@](C)(COC(F)(F)F)N[C@@H]2OC[C@H](Cl)S2)n1:

{"conformer": "1", "shape": "C1-P2-N4-C5 136°; C6-C7-C8-C9 -99°; C7-C8-C10-O11 -65°; C8-C10-O11-C12 168°; C10-O11-C12-F13 57°", "energy_above_the_lowest_ev": 0.000}
{"conformer": "2", "shape": "C1-P2-N4-C5 125°; C6-C7-C8-C9 -3°; C7-C8-C10-O11 61°; C8-C10-O11-C12 -156°; C10-O11-C12-F13 -56°", "energy_above_the_lowest_ev": 0.046}
{"conformer": "3", "shape": "C1-P2-N4-C5 133°; C6-C7-C8-C9 115°; C7-C8-C10-O11 69°; C8-C10-O11-C12 -170°; C10-O11-C12-F13 -177°", "energy_above_the_lowest_ev": 0.093}
{"conformer": "4", "shape": "C1-P2-N4-C5 124°; C6-C7-C8-C9 -15°; C7-C8-C10-O11 77°; C8-C10-O11-C12 -103°; C10-O11-C12-F13 -163°", "energy_above_the_lowest_ev": 0.107}
{"conformer": "5", "shape": "C1-P2-N4-C5 124°; C6-C7-C8-C9 4°; C7-C8-C10-O11 59°; C8-C10-O11-C12 -151°; C10-O11-C12-F13 64°", "energy_above_the_lowest_ev": 0.148}

CO[C@H](O)C/C=C/N1CS[C@H]2C[C@@H](CO)N[C@@]21N:

{"conformer": "1", "shape": "C1-O2-C3-O4 -66°; O2-C3-O4-H23 -62°; O2-C3-C5-C6 -177°; C3-C5-C6-C7 125°; C6-C7-N8-C9 17°; hydrogen bond O15-H···N18 1.93 Å", "energy_above_the_lowest_ev": 0.000}
{"conformer": "2", "shape": "C1-O2-C3-O4 -67°; O2-C3-O4-H23 -64°; O2-C3-C5-C6 -67°; C3-C5-C6-C7 106°; C6-C7-N8-C9 16°", "energy_above_the_lowest_ev": 0.030}
{"conformer": "3", "shape": "C1-O2-C3-O4 66°; O2-C3-O4-H23 60°; O2-C3-C5-C6 -170°; C3-C5-C6-C7 122°; C6-C7-N8-C9 16°; hydrogen bond O15-H···N18 1.93 Å", "energy_above_the_lowest_ev": 0.058}
{"conformer": "4", "shape": "C1-O2-C3-O4 -61°; O2-C3-O4-H23 -67°; O2-C3-C5-C6 81°; C3-C5-C6-C7 -75°; C6-C7-N8-C9 -173°; hydrogen bond O4-H···N18 2.20 Å", "energy_above_the_lowest_ev": 0.129}
{"conformer": "5", "shape": "C1-O2-C3-O4 -66°; O2-C3-O4-H23 87°; O2-C3-C5-C6 -175°; C3-C5-C6-C7 118°; C6-C7-N8-C9 16°; hydrogen bond N18-H···O15 2.23 Å", "energy_above_the_lowest_ev": 0.174}